Geometry of CO[C@H]1CC[C@@H](C(F)F)C1, C7H12F2O, computed (gas phase, Å, at the energy minimum)

22
CO[C@H]1CC[C@@H](C(F)F)C1
C -0.616 -0.809 0.556
C -1.421 -0.168 -0.570
C 2.079 0.635 -0.767
C -1.176 0.602 2.369
H 1.251 -0.685 -2.160
H -1.963 1.148 1.844
H -0.215 1.584 -0.957
C -0.359 0.587 -1.375
H 0.375 -2.262 -0.665
H -1.163 -1.597 1.084
O -0.163 0.158 1.495
H 1.905 1.110 0.198
C 0.617 -1.323 -0.168
C 0.940 -0.239 -1.216
H -1.869 -0.962 -1.170
F 3.229 -0.092 -0.679
H 1.439 -1.510 0.521
H -0.635 0.715 -2.419
F 2.310 1.612 -1.690
H -1.628 -0.241 2.900
H -2.228 0.472 -0.218
H -0.708 1.266 3.089

Rotational constants (GHz): 2.127, 0.847, 0.796